Vibrations, calculated (gas phase, harmonic)

Clc1ccc(/C=C\[C@@H]2C[C@@H]2[C@@H]2CO2)cc1, C13H13ClO:

Frequencies (harmonic, cm-1): 19, 37, 67, 80, 107, 142, 186, 237, 269, 294, 301, 343, 389, 418, 442, 501, 550, 605, 621, 639, 699, 727, 748, 776, 802, 840, 843, 853, 864, 887, 911, 966, 971, 985, 990, 996, 1034, 1062, 1078, 1104, 1118, 1120, 1124, 1138, 1153, 1167, 1178, 1198, 1215, 1226, 1271, 1287, 1311, 1334, 1352, 1397, 1426, 1450, 1463, 1495, 1528, 1531, 1609, 1642, 1689, 3113, 3128, 3144, 3152, 3153, 3173, 3180, 3181, 3194, 3210, 3211, 3212, 3240
Zero-point energy: 141.7 kcal/mol
Entropy at 298.15 K (vibrations below 60 cm^-1 counted as 60): 489.2 J/(mol K)
Rotational constants (GHz): 1.527, 0.199, 0.189

Clc1ccc(/C=C/[C@@H]2C[C@H]2c2ccco2)cc1, C15H13ClO:

Frequencies (harmonic, cm-1): 14, 27, 33, 46, 85, 111, 155, 178, 221, 238, 304, 329, 359, 387, 414, 441, 445, 518, 520, 610, 641, 643, 689, 709, 723, 748, 812, 815, 835, 839, 858, 867, 876, 897, 903, 918, 960, 965, 979, 983, 993, 1032, 1032, 1075, 1101, 1106, 1120, 1123, 1124, 1170, 1187, 1199, 1216, 1227, 1240, 1262, 1278, 1308, 1326, 1341, 1369, 1408, 1434, 1450, 1500, 1532, 1552, 1614, 1643, 1646, 1704, 3137, 3144, 3148, 3162, 3171, 3180, 3191, 3212, 3213, 3240, 3258, 3269, 3292
Zero-point energy: 148.7 kcal/mol
Entropy at 298.15 K (vibrations below 60 cm^-1 counted as 60): 519.3 J/(mol K)
Rotational constants (GHz): 1.565, 0.115, 0.112

Clc1ccc(/C=C\[C@@H]2C[C@@H]2c2ccco2)cc1, C15H13ClO:

Frequencies (harmonic, cm-1): 12, 34, 42, 57, 76, 128, 159, 193, 252, 282, 285, 333, 384, 388, 417, 453, 499, 579, 604, 610, 619, 638, 692, 710, 735, 748, 771, 802, 821, 836, 843, 858, 876, 885, 898, 899, 956, 970, 982, 989, 1001, 1034, 1035, 1070, 1083, 1111, 1119, 1123, 1131, 1150, 1170, 1198, 1205, 1220, 1231, 1259, 1269, 1309, 1333, 1351, 1390, 1426, 1432, 1460, 1496, 1531, 1552, 1609, 1642, 1650, 1689, 3146, 3149, 3156, 3169, 3177, 3181, 3192, 3211, 3212, 3240, 3258, 3268, 3292
Zero-point energy: 149.0 kcal/mol
Entropy at 298.15 K (vibrations below 60 cm^-1 counted as 60): 512.9 J/(mol K)
Rotational constants (GHz): 0.938, 0.182, 0.173